**Calculated proton affinities of Clc1ccc2nc(C3CC3)[nH]c2c1 (isolated molecules, 298.15 K, machine-learned potential, ±0.02 eV)**

ion formed: atom; proton affinity (eV)
Clc1ccc2[nH+]c(C3CC3)[nH]c2c1: N; 9.948